Computed geometry and vibrations of COC(=O)[C@H]1CN[C@@](NN)([Si](C)(C)C)[C@H](C(N)(F)F)C1, C11H24F2N4O2Si (isolated molecules, Å, at the energy minimum)

44
COC(=O)[C@H]1CN[C@@](NN)([Si](C)(C)C)[C@H](C(N)(F)F)C1 C11H24F2N4O2Si
C 0.110 1.335 0.412
F 1.362 3.337 0.336
O 2.942 -2.118 -0.672
H -0.768 -2.268 2.928
H 0.391 -1.755 -0.729
H 0.227 3.720 -1.923
H -3.086 -0.720 3.108
N 0.333 2.776 -1.580
H -3.993 0.493 -0.207
H 2.256 1.248 0.576
H -3.774 0.269 1.832
C 0.491 -0.917 -1.431
C -0.286 -1.578 2.230
N -3.318 0.663 -0.944
C 0.249 2.736 -0.190
H -2.789 -3.032 0.967
H 1.436 -0.215 1.085
C -1.060 0.491 -0.157
H -2.423 1.951 0.350
H 5.323 -1.366 0.070
H -1.714 -2.814 -0.407
C -2.835 -0.034 2.297
C -2.430 -2.302 0.238
H -0.345 2.144 -1.990
H -2.389 0.853 2.753
H 0.633 -1.343 -2.423
N -2.187 1.392 -0.460
H -3.269 -1.984 -0.378
H 6.059 -0.224 -1.089
H -0.087 1.532 1.471
N -0.671 -0.041 -1.470
H -3.766 1.242 -1.640
C 1.696 -0.083 -1.033
H 0.215 -0.814 2.827
C 1.442 0.570 0.331
C 2.931 -0.937 -0.920
H -1.477 -0.527 -1.845
H 5.321 -1.747 -1.659
H 1.867 0.696 -1.774
O 4.046 -0.210 -1.090
H 0.471 -2.139 1.683
Si -1.626 -0.868 1.126
F -0.772 3.534 0.318
C 5.265 -0.944 -0.929

Harmonic vibrations (cm^-1): 4, 39, 64, 70, 90, 103, 122, 134, 136, 148, 153, 160, 172, 189, 202, 212, 219, 230, 237, 256, 259, 268, 283, 293, 310, 317, 330, 352, 371, 386, 422, 455, 488, 494, 557, 574, 607, 611, 647, 684, 688, 699, 723, 743, 750, 769, 780, 792, 800, 810, 846, 856, 863, 868, 916, 939, 951, 967, 982, 1009, 1024, 1035, 1059, 1083, 1106, 1137, 1158, 1162, 1184, 1185, 1212, 1230, 1245, 1282, 1284, 1288, 1293, 1297, 1310, 1319, 1352, 1355, 1381, 1386, 1419, 1431, 1458, 1459, 1467, 1470, 1474, 1476, 1480, 1482, 1496, 1500, 1505, 1508, 1516, 1655, 1675, 1782, 2988, 3020, 3023, 3029, 3030, 3065, 3087, 3090, 3096, 3100, 3103, 3104, 3108, 3118, 3134, 3138, 3146, 3180, 3471, 3492, 3518, 3518, 3576, 3610
Zero-point energy: 231.2 kcal/mol
Entropy at 298.15 K (vibrations below 60 cm^-1 counted as 60): 663.7 J/(mol K)
Rotational constants (GHz): 0.400, 0.249, 0.190